Conformers of F[C@H]1CCN(S)C1 (calculated, isolated molecules, atoms numbered as in the SMILES, hydrogens last, ±0.4 kJ/mol):

| conformer | shape | energy above the lowest (kJ/mol) |
| --- | --- | --- |
| 1 | C4-N5-S6-H13 65° | 0.0 |
| 2 | C4-N5-S6-H13 66° | 0.1 |
| 3 | C4-N5-S6-H13 -117° | 8.3 |
| 4 | C4-N5-S6-H13 120° | 10.2 |
| 5 | C4-N5-S6-H13 112° | 13.0 |